Distorted molecules: calculated positions (Å), relaxed positions (Å), forces (eV/Å, ±0.009) and work on the way back, half of force times distance (eV); atoms in the order of the SMILES, hydrogens last

C=C(CO/C=C\Oc1ccccc1)B(O)O

C1: at (-0.497, 3.442, 2.208); relaxed (-0.470, 3.476, 2.186); force (0.714, 1.570, 0.760); work (0.028)
C2: at (-0.350, 2.642, 1.167); relaxed (-0.368, 2.630, 1.155); force (-0.513, -1.707, -1.207); work (0.022)
C3: at (-1.421, 1.576, 0.932); relaxed (-1.435, 1.595, 0.928); force (1.553, 0.621, -0.833); work (-0.003)
O4: at (-0.845, 0.277, 0.718); relaxed (-0.874, 0.293, 0.697); force (-0.502, 0.687, -1.779); work (0.031)
C5: at (-0.311, -0.292, 1.792); relaxed (-0.330, -0.271, 1.809); force (-5.011, 3.894, 2.740); work (0.112)
C6: at (0.635, -1.110, 1.782); relaxed (0.680, -1.137, 1.738); force (5.098, -3.827, -1.628); work (0.202)
O7: at (1.395, -1.402, 0.628); relaxed (1.357, -1.444, 0.584); force (-1.307, -0.428, -1.304); work (0.063)
C8: at (0.695, -1.890, -0.563); relaxed (0.667, -1.925, -0.506); force (-1.019, -0.317, 4.605); work (0.151)
C9: at (1.374, -1.808, -1.721); relaxed (1.310, -1.794, -1.730); force (-0.630, -0.015, -0.951); work (0.024)
C10: at (0.744, -2.269, -2.861); relaxed (0.704, -2.293, -2.876); force (-0.097, -1.062, -1.778); work (0.028)
C11: at (-0.491, -2.895, -2.824); relaxed (-0.537, -2.916, -2.803); force (-0.622, 0.202, 2.577); work (0.039)
C12: at (-1.161, -3.044, -1.575); relaxed (-1.168, -3.037, -1.571); force (0.572, 0.879, 0.623); work (0.002)
C13: at (-0.573, -2.540, -0.398); relaxed (-0.574, -2.544, -0.414); force (-0.023, 0.032, -0.240); work (0.002)
B14: at (0.869, 2.712, 0.123); relaxed (0.854, 2.705, 0.166); force (0.576, -0.580, 0.405); work (0.006)
O15: at (1.649, 3.845, 0.187); relaxed (1.651, 3.810, 0.212); force (-0.039, -0.890, -0.712); work (0.007)
O16: at (1.237, 1.640, -0.712); relaxed (1.148, 1.721, -0.723); force (2.302, 5.254, 0.526); work (0.107)
H17: at (0.320, 4.198, 2.292); relaxed (0.269, 4.250, 2.341); force (-1.097, -0.365, 0.502); work (0.031)
H18: at (-1.370, 3.422, 2.915); relaxed (-1.294, 3.424, 2.889); force (1.120, -0.030, -0.725); work (0.052)
H19: at (-2.079, 1.544, 1.763); relaxed (-2.130, 1.549, 1.770); force (-0.885, -0.108, 0.720); work (0.025)
H20: at (-1.924, 1.856, 0.008); relaxed (-2.000, 1.807, 0.021); force (-0.310, -0.483, 0.066); work (0.024)
H21: at (-0.855, 0.002, 2.738); relaxed (-0.782, -0.029, 2.763); force (0.890, -0.621, -0.799); work (0.032)
H22: at (1.069, -1.608, 2.620); relaxed (1.074, -1.602, 2.627); force (-0.199, 0.002, 0.583); work (0.002)
H23: at (2.316, -1.353, -1.758); relaxed (2.272, -1.302, -1.765); force (1.160, 0.555, 0.024); work (-0.011)
H24: at (1.235, -2.273, -3.846); relaxed (1.205, -2.189, -3.829); force (-0.016, 0.359, 0.655); work (0.021)
H25: at (-1.008, -3.284, -3.646); relaxed (-1.008, -3.300, -3.695); force (-0.207, -0.310, -1.401); work (0.037)
H26: at (-2.172, -3.443, -1.462); relaxed (-2.133, -3.519, -1.502); force (0.435, -0.161, -0.446); work (0.024)
H27: at (-1.121, -2.657, 0.604); relaxed (-1.068, -2.631, 0.542); force (1.217, 0.420, -1.694); work (0.090)
H28: at (2.387, 3.737, -0.432); relaxed (2.386, 3.731, -0.400); force (-0.176, 0.208, 0.267); work (0.004)
H29: at (0.643, 0.983, -0.622); relaxed (0.593, 0.942, -0.608); force (-2.983, -3.786, 0.445); work (0.155)

Sum of the work: 1.306 eV. Energy above the relaxed shape: 1.311 eV

C[S@@](=O)/C=C/[C@H](O)[C@H]1CO1

C1: at (2.088, -1.687, 2.066); relaxed (2.026, -1.534, 2.155); force (-4.124, 5.987, 2.765); work (0.709)
S2: at (1.664, -2.254, 0.569); relaxed (1.745, -2.257, 0.533); force (19.379, 10.652, -4.499); work (0.850)
O3: at (0.662, -3.022, 0.600); relaxed (0.561, -3.138, 0.655); force (-18.308, -13.274, 1.127); work (1.725)
C4: at (1.292, -0.800, -0.300); relaxed (1.208, -0.759, -0.248); force (-5.234, -0.499, -0.039); work (0.209)
C5: at (-0.066, -0.772, -0.739); relaxed (-0.011, -0.716, -0.772); force (6.370, 5.076, 0.318); work (0.312)
C6: at (-0.568, 0.572, -1.407); relaxed (-0.556, 0.464, -1.507); force (-1.440, -9.582, -1.705); work (0.594)
O7: at (0.398, 1.364, -1.647); relaxed (0.400, 1.496, -1.545); force (2.124, 8.816, 0.229); work (0.596)
C8: at (-1.812, 0.878, -0.796); relaxed (-1.839, 0.942, -0.860); force (-2.321, 4.441, 1.606); work (0.122)
C9: at (-1.819, 1.956, 0.212); relaxed (-1.820, 1.948, 0.194); force (2.477, 0.045, -1.073); work (0.008)
O10: at (-2.107, 2.338, -1.146); relaxed (-2.171, 2.299, -1.158); force (0.214, -0.844, 0.616); work (0.006)
H11: at (0.974, -1.160, 2.530); relaxed (1.082, -1.134, 2.520); force (2.859, -1.348, -1.001); work (0.142)
H12: at (2.774, -0.848, 2.133); relaxed (2.782, -0.754, 2.076); force (0.138, 0.034, -0.672); work (0.021)
H13: at (2.359, -2.331, 2.793); relaxed (2.381, -2.334, 2.799); force (0.838, -2.811, 1.774); work (0.019)
H14: at (1.927, 0.028, -0.372); relaxed (1.926, 0.046, -0.333); force (0.957, 0.917, -0.160); work (0.005)
H15: at (-0.581, -1.611, -0.605); relaxed (-0.652, -1.585, -0.665); force (-2.652, -3.064, 0.357); work (0.044)
H16: at (-0.761, 0.220, -2.415); relaxed (-0.806, 0.145, -2.528); force (-1.506, -0.886, -0.582); work (0.100)
H17: at (-0.146, 2.285, -1.858); relaxed (-0.074, 2.287, -1.826); force (2.235, -2.827, 0.713); work (0.089)
H18: at (-2.725, 0.314, -0.878); relaxed (-2.673, 0.251, -0.910); force (0.381, -0.630, -0.287); work (0.034)
H19: at (-2.565, 2.150, 0.896); relaxed (-2.642, 1.996, 0.895); force (-1.850, -0.072, 1.129); work (0.076)
H20: at (-0.835, 2.272, 0.622); relaxed (-0.869, 2.337, 0.527); force (-0.538, -0.133, -0.619); work (0.034)

Sum of the work: 5.695 eV. Energy above the relaxed shape: 5.374 eV

CC(C)(C)COC(=O)OCCF

C1: at (0.345, -2.637, -0.753); relaxed (0.342, -2.652, -0.782); force (0.336, -1.461, -1.012); work (0.025)
C2: at (0.325, -1.361, -1.552); relaxed (0.312, -1.344, -1.569); force (-0.460, 0.928, -0.387); work (0.014)
C3: at (1.278, -1.429, -2.752); relaxed (1.283, -1.424, -2.743); force (0.050, -0.581, 0.390); work (0.000)
C4: at (-1.117, -1.072, -2.089); relaxed (-1.100, -1.074, -2.084); force (1.306, 0.301, 0.110); work (0.011)
C5: at (0.802, -0.206, -0.639); relaxed (0.776, -0.196, -0.691); force (-0.661, 0.843, -3.171); work (0.095)
O6: at (-0.115, -0.088, 0.410); relaxed (-0.120, -0.082, 0.429); force (-0.053, -0.522, 0.462); work (0.003)
C7: at (0.185, 0.872, 1.245); relaxed (0.186, 0.887, 1.281); force (-1.426, 0.227, 1.717); work (0.032)
O8: at (1.084, 1.646, 1.196); relaxed (1.121, 1.642, 1.195); force (1.355, 0.716, -0.517); work (0.024)
O9: at (-0.734, 0.868, 2.227); relaxed (-0.724, 0.880, 2.259); force (0.020, 0.552, 0.797); work (0.016)
C10: at (-0.531, 1.898, 3.272); relaxed (-0.526, 1.885, 3.259); force (0.336, -1.266, -0.410); work (0.012)
C11: at (-1.007, 3.229, 2.823); relaxed (-1.030, 3.230, 2.816); force (-1.298, -0.390, -0.149); work (0.015)
F12: at (-2.416, 3.210, 2.744); relaxed (-2.408, 3.203, 2.693); force (0.714, 0.110, -0.129); work (0.006)
H13: at (0.063, -3.503, -1.406); relaxed (0.036, -3.481, -1.420); force (0.076, 0.677, 0.502); work (0.003)
H14: at (-0.332, -2.609, 0.076); relaxed (-0.331, -2.609, 0.073); force (-0.385, 0.057, 0.479); work (-0.001)
H15: at (1.348, -2.880, -0.384); relaxed (1.349, -2.860, -0.416); force (-0.074, 0.209, 0.036); work (0.001)
H16: at (2.307, -1.594, -2.404); relaxed (2.303, -1.612, -2.401); force (-0.205, -0.098, -0.216); work (0.001)
H17: at (1.262, -0.507, -3.314); relaxed (1.282, -0.498, -3.320); force (-0.041, 0.296, -0.168); work (0.001)
H18: at (0.974, -2.248, -3.429); relaxed (0.999, -2.237, -3.412); force (0.238, 0.307, 0.329); work (0.007)
H19: at (-1.435, -1.866, -2.741); relaxed (-1.420, -1.881, -2.742); force (-0.061, -0.472, -0.259); work (0.003)
H20: at (-1.808, -1.015, -1.268); relaxed (-1.808, -0.999, -1.261); force (-0.367, 0.255, 0.257); work (0.003)
H21: at (-1.115, -0.150, -2.694); relaxed (-1.135, -0.142, -2.650); force (-0.102, -0.199, 0.421); work (0.009)
H22: at (0.748, 0.769, -1.236); relaxed (0.770, 0.747, -1.240); force (0.365, -1.221, 0.718); work (0.016)
H23: at (1.823, -0.380, -0.341); relaxed (1.785, -0.369, -0.316); force (0.230, 0.032, 0.548); work (0.003)
H24: at (-1.136, 1.529, 4.127); relaxed (-1.093, 1.537, 4.118); force (0.591, 0.261, -0.583); work (0.016)
H25: at (0.553, 1.982, 3.499); relaxed (0.531, 1.956, 3.508); force (-0.716, -0.289, 0.003); work (0.012)
H26: at (-0.599, 3.510, 1.868); relaxed (-0.606, 3.512, 1.855); force (0.015, 0.045, -0.369); work (0.002)
H27: at (-0.747, 3.953, 3.558); relaxed (-0.771, 3.979, 3.566); force (0.216, 0.684, 0.601); work (0.009)

Sum of the work: 0.340 eV. Energy above the relaxed shape: 0.344 eV

COP(=O)(OC)OCC#N

C1: at (-1.827, -1.138, 1.910); relaxed (-1.941, -1.195, 1.947); force (-2.121, 0.231, 2.348); work (0.158)
O2: at (-1.174, -1.391, 0.672); relaxed (-1.145, -1.440, 0.775); force (-1.007, -2.849, 3.020); work (0.211)
P3: at (-0.299, -0.310, 0.138); relaxed (-0.419, -0.225, 0.115); force (-5.260, 7.813, -4.273); work (0.697)
O4: at (-1.175, 0.899, -0.357); relaxed (-1.228, 0.894, -0.355); force (2.748, -3.212, 1.046); work (-0.064)
O5: at (0.655, 0.175, 1.183); relaxed (0.664, 0.132, 1.192); force (1.380, -1.505, 1.894); work (0.047)
C6: at (1.458, 1.308, 1.010); relaxed (1.432, 1.338, 1.020); force (-0.328, 1.309, 1.589); work (0.032)
O7: at (0.392, -1.011, -1.016); relaxed (0.361, -0.971, -1.052); force (1.547, -0.724, -4.209); work (0.037)
C8: at (0.300, -0.459, -2.461); relaxed (0.303, -0.441, -2.368); force (0.150, 1.922, 2.753); work (0.146)
C9: at (1.417, 0.483, -2.647); relaxed (1.434, 0.469, -2.598); force (-3.756, -4.735, 0.889); work (0.023)
N10: at (2.262, 1.161, -2.898); relaxed (2.326, 1.187, -2.751); force (4.369, 3.757, -1.121); work (0.106)
H11: at (-2.417, -1.996, 2.256); relaxed (-2.448, -2.127, 2.168); force (0.464, -0.345, -0.803); work (0.051)
H12: at (-2.615, -0.365, 1.819); relaxed (-2.668, -0.411, 1.746); force (0.786, -0.045, -0.430); work (-0.004)
H13: at (-1.261, -0.891, 2.860); relaxed (-1.298, -0.912, 2.776); force (0.425, -0.071, -1.770); work (0.067)
H14: at (0.821, 2.162, 0.782); relaxed (0.767, 2.180, 0.848); force (-0.072, 0.048, 0.320); work (0.013)
H15: at (2.112, 1.225, 0.183); relaxed (2.117, 1.227, 0.183); force (1.052, -0.464, -0.546); work (0.002)
H16: at (1.928, 1.387, 2.011); relaxed (1.991, 1.474, 1.939); force (0.214, 0.455, -1.049); work (0.064)
H17: at (0.284, -1.290, -3.149); relaxed (0.371, -1.279, -3.056); force (-0.071, -0.020, 0.135); work (0.003)
H18: at (-0.498, 0.322, -2.507); relaxed (-0.626, 0.102, -2.528); force (-0.520, -1.561, 0.207); work (0.203)

Sum of the work: 1.792 eV. Energy above the relaxed shape: 1.855 eV

CC(C)(C)/C=C/C=C\C=C/F

C1: at (2.188, -0.544, -2.050); relaxed (2.188, -0.544, -2.050); force (-0.021, -0.003, 0.003); work (0.000)
C2: at (0.686, -0.379, -1.788); relaxed (0.686, -0.379, -1.788); force (0.017, -0.003, -0.015); work (0.000)
C3: at (0.302, 1.085, -1.967); relaxed (0.302, 1.085, -1.967); force (0.012, 0.010, 0.023); work (0.000)
C4: at (-0.090, -1.236, -2.793); relaxed (-0.090, -1.236, -2.793); force (0.023, -0.008, 0.012); work (0.000)
C5: at (0.391, -0.888, -0.405); relaxed (0.391, -0.888, -0.405); force (-0.006, 0.013, 0.019); work (0.000)
C6: at (-0.144, -0.204, 0.617); relaxed (-0.144, -0.204, 0.617); force (0.005, 0.021, -0.031); work (0.000)
C7: at (-0.380, -0.807, 1.914); relaxed (-0.380, -0.807, 1.914); force (-0.023, -0.152, 0.208); work (0.000)
C8: at (-0.907, -0.198, 2.997); relaxed (-0.907, -0.198, 2.997); force (0.499, -0.694, -0.943); work (0.000)
C9: at (-1.335, 1.184, 3.053); relaxed (-1.335, 1.184, 3.053); force (3.255, -4.406, -6.127); work (0.000)
C10: at (-1.786, 1.558, 4.124); relaxed (-1.851, 1.763, 4.138); force (-4.936, 11.079, 5.191); work (1.332)
F11: at (-2.014, 1.087, 5.288); relaxed (-2.014, 1.087, 5.288); force (0.169, -2.561, 1.864); work (0.000)
H12: at (2.430, -0.247, -3.071); relaxed (2.430, -0.247, -3.071); force (0.000, 0.008, -0.007); work (0.000)
H13: at (2.770, 0.071, -1.363); relaxed (2.770, 0.071, -1.363); force (0.004, -0.002, 0.002); work (0.000)
H14: at (2.493, -1.583, -1.918); relaxed (2.493, -1.583, -1.918); force (0.002, -0.005, 0.001); work (0.000)
H15: at (0.535, 1.407, -2.981); relaxed (0.535, 1.407, -2.981); force (0.003, -0.001, -0.007); work (0.000)
H16: at (-0.765, 1.238, -1.802); relaxed (-0.765, 1.238, -1.802); force (-0.006, -0.003, 0.002); work (0.000)
H17: at (0.853, 1.724, -1.276); relaxed (0.853, 1.724, -1.276); force (-0.011, -0.004, -0.013); work (0.000)
H18: at (-1.164, -1.125, -2.649); relaxed (-1.164, -1.125, -2.649); force (-0.014, 0.000, -0.001); work (0.000)
H19: at (0.162, -2.291, -2.679); relaxed (0.162, -2.291, -2.679); force (-0.002, 0.005, -0.004); work (0.000)
H20: at (0.155, -0.938, -3.814); relaxed (0.155, -0.938, -3.814); force (-0.006, 0.004, -0.010); work (0.000)
H21: at (0.650, -1.932, -0.238); relaxed (0.650, -1.932, -0.238); force (-0.002, 0.004, -0.004); work (0.000)
H22: at (-0.411, 0.836, 0.479); relaxed (-0.411, 0.836, 0.479); force (0.004, -0.005, -0.007); work (0.000)
H23: at (-0.102, -1.851, 2.009); relaxed (-0.102, -1.851, 2.009); force (0.009, 0.005, -0.025); work (0.000)
H24: at (-1.026, -0.774, 3.904); relaxed (-1.026, -0.774, 3.904); force (0.009, -0.036, 0.010); work (0.000)
H25: at (-1.248, 1.819, 2.184); relaxed (-1.248, 1.819, 2.184); force (-0.145, 0.121, 0.344); work (0.000)
H26: at (-2.179, 2.787, 4.210); relaxed (-2.179, 2.787, 4.210); force (1.157, -3.386, -0.484); work (0.000)

Sum of the work: 1.332 eV. Energy above the relaxed shape: 1.447 eV